# Deprotonation enthalpies (calculated, isolated molecules, 298.15 K, from a machine-learned potential, ±2 kJ/mol)

## N#CCOC(=O)CC=O

ion formed,atom,deprotonation enthalpy (kJ/mol)
N#CCOC(=O)[CH-]C=O,C,1370.0
N#C[CH-]OC(=O)CC=O,C,1490.3

## C=CC(C=O)C(N)=O

ion formed,atom,deprotonation enthalpy (kJ/mol)
C=C[C-](C=O)C(N)=O,C,1374.2
C=CC(C=O)C([NH-])=O,N,1463.2